## Vibrations (calculated, gas phase, harmonic)

### CN(O)[C@]1(O)C[C@H]2CNCCS[C@@H]2[C@H](CO)C[C@@H]1C(F)(F)F, C13H23F3N2O3S

Frequencies (harmonic, cm-1): 42, 52, 82, 85, 102, 120, 121, 138, 167, 176, 188, 207, 214, 223, 237, 249, 254, 268, 298, 303, 313, 319, 341, 349, 364, 380, 394, 422, 446, 479, 496, 510, 525, 530, 548, 553, 573, 617, 623, 653, 694, 704, 725, 743, 754, 808, 831, 861, 885, 922, 936, 953, 961, 997, 1028, 1037, 1048, 1058, 1069, 1085, 1092, 1092, 1103, 1124, 1130, 1144, 1150, 1158, 1182, 1189, 1191, 1200, 1216, 1222, 1248, 1252, 1262, 1272, 1287, 1304, 1311, 1315, 1325, 1340, 1348, 1355, 1363, 1377, 1378, 1388, 1394, 1396, 1401, 1411, 1438, 1450, 1458, 1476, 1485, 1492, 1499, 1509, 1512, 1516, 1516, 1517, 3008, 3014, 3023, 3024, 3038, 3047, 3049, 3052, 3057, 3061, 3065, 3066, 3075, 3085, 3096, 3098, 3103, 3134, 3167, 3538, 3800, 3834, 3864
Zero-point energy: 10.238 eV
Entropy at 298.15 K (vibrations below 60 cm^-1 counted as 60): 627.7 J/(mol K)
Rotational constants (GHz): 0.412, 0.191, 0.151

### CN(O)[C@]1(O)C[C@@H]2CNCCS[C@H]2[C@H](CO)C[C@H]1C(F)(F)F, C13H23F3N2O3S

Frequencies (harmonic, cm-1): 42, 48, 62, 72, 95, 102, 134, 145, 171, 190, 192, 212, 222, 242, 254, 265, 284, 300, 307, 323, 336, 349, 367, 374, 386, 392, 400, 420, 445, 454, 458, 479, 498, 529, 533, 557, 592, 601, 623, 668, 694, 728, 765, 787, 798, 847, 854, 875, 882, 893, 915, 935, 953, 964, 981, 1003, 1028, 1039, 1054, 1063, 1095, 1100, 1111, 1117, 1137, 1142, 1150, 1156, 1174, 1182, 1187, 1205, 1219, 1229, 1244, 1250, 1270, 1280, 1288, 1297, 1307, 1312, 1338, 1344, 1347, 1367, 1378, 1384, 1386, 1394, 1396, 1407, 1412, 1420, 1429, 1441, 1443, 1452, 1480, 1485, 1496, 1498, 1504, 1506, 1521, 1522, 2963, 2997, 3017, 3029, 3031, 3033, 3043, 3048, 3052, 3065, 3070, 3078, 3107, 3108, 3111, 3120, 3121, 3127, 3160, 3568, 3800, 3824, 3851
Zero-point energy: 10.248 eV
Entropy at 298.15 K (vibrations below 60 cm^-1 counted as 60): 624.8 J/(mol K)
Rotational constants (GHz): 0.400, 0.204, 0.160

### CN(O)[C@]1(O)N[C@H](P(C)C)Cc2c[nH]nc21, C9H17N4O2P

Frequencies (harmonic, cm-1): 40, 68, 83, 95, 107, 139, 170, 186, 193, 216, 235, 238, 248, 271, 278, 309, 344, 357, 380, 396, 409, 453, 458, 513, 524, 568, 582, 658, 673, 701, 728, 736, 753, 775, 803, 818, 841, 880, 904, 913, 928, 962, 966, 1018, 1029, 1059, 1074, 1107, 1141, 1147, 1166, 1170, 1214, 1225, 1245, 1257, 1313, 1319, 1332, 1342, 1350, 1382, 1392, 1425, 1440, 1449, 1463, 1467, 1477, 1482, 1486, 1491, 1498, 1509, 1552, 1617, 2962, 3025, 3032, 3033, 3036, 3092, 3109, 3123, 3124, 3125, 3128, 3158, 3264, 3552, 3686, 3796, 3827
Zero-point energy: 7.415 eV
Entropy at 298.15 K (vibrations below 60 cm^-1 counted as 60): 541.8 J/(mol K)
Rotational constants (GHz): 0.677, 0.392, 0.301

### CN(O)[C@]1(O)N[C@@H](P(C)C)Cc2c[nH]nc21, C9H17N4O2P

Frequencies (harmonic, cm-1): 45, 55, 98, 98, 118, 126, 191, 199, 216, 224, 242, 247, 264, 278, 293, 301, 310, 353, 406, 418, 449, 467, 502, 526, 532, 567, 642, 661, 685, 706, 726, 731, 749, 798, 818, 826, 841, 877, 887, 913, 941, 957, 965, 973, 1043, 1076, 1098, 1104, 1126, 1152, 1168, 1188, 1203, 1206, 1236, 1255, 1292, 1312, 1327, 1343, 1366, 1382, 1417, 1423, 1449, 1463, 1467, 1470, 1477, 1485, 1489, 1490, 1494, 1513, 1536, 1611, 3010, 3023, 3026, 3034, 3041, 3079, 3112, 3114, 3128, 3129, 3130, 3174, 3264, 3508, 3684, 3735, 3747
Zero-point energy: 7.428 eV
Entropy at 298.15 K (vibrations below 60 cm^-1 counted as 60): 535.6 J/(mol K)
Rotational constants (GHz): 0.689, 0.391, 0.283

### CN(O)[C@H]1[C@H](CCCCO)[C@H](/C=N/O)[C@@H]1/C(=N\O)C(F)(F)F, C12H20F3N3O4

Frequencies (harmonic, cm-1): 20, 26, 36, 46, 57, 59, 68, 71, 91, 104, 118, 156, 158, 170, 180, 190, 200, 224, 237, 269, 273, 281, 283, 315, 336, 364, 380, 400, 401, 412, 448, 456, 466, 486, 503, 525, 548, 564, 596, 646, 661, 706, 744, 746, 790, 835, 842, 880, 930, 943, 965, 980, 994, 1009, 1026, 1040, 1054, 1073, 1078, 1086, 1099, 1113, 1132, 1137, 1152, 1161, 1173, 1182, 1187, 1225, 1242, 1247, 1251, 1262, 1267, 1284, 1288, 1319, 1329, 1333, 1338, 1342, 1354, 1366, 1379, 1395, 1414, 1429, 1431, 1438, 1450, 1455, 1486, 1493, 1494, 1509, 1516, 1525, 1696, 1698, 3009, 3012, 3013, 3016, 3026, 3048, 3061, 3073, 3079, 3086, 3098, 3098, 3105, 3114, 3130, 3143, 3832, 3833, 3846, 3847
Zero-point energy: 9.151 eV
Entropy at 298.15 K (vibrations below 60 cm^-1 counted as 60): 692.6 J/(mol K)
Rotational constants (GHz): 0.369, 0.159, 0.132

### CN(O)[C@H]1[C@@H](CCCCO)[C@H](/C=N/O)[C@@H]1/C(=N/O)C(F)(F)F, C12H20F3N3O4

Frequencies (harmonic, cm-1): 11, 27, 38, 49, 70, 77, 104, 104, 108, 134, 140, 151, 174, 198, 209, 217, 234, 244, 262, 266, 272, 300, 316, 324, 349, 352, 382, 401, 409, 438, 452, 475, 509, 515, 526, 538, 567, 617, 630, 644, 713, 747, 768, 780, 804, 812, 821, 858, 911, 933, 944, 958, 968, 982, 1019, 1028, 1038, 1062, 1075, 1095, 1103, 1130, 1137, 1145, 1156, 1159, 1182, 1201, 1212, 1218, 1222, 1238, 1242, 1254, 1265, 1289, 1296, 1312, 1319, 1334, 1348, 1370, 1380, 1384, 1397, 1400, 1412, 1415, 1428, 1447, 1451, 1472, 1486, 1490, 1491, 1504, 1515, 1524, 1693, 1715, 2995, 3017, 3022, 3027, 3040, 3056, 3070, 3074, 3082, 3084, 3086, 3094, 3111, 3115, 3139, 3147, 3639, 3817, 3825, 3833
Zero-point energy: 9.185 eV
Entropy at 298.15 K (vibrations below 60 cm^-1 counted as 60): 665.3 J/(mol K)
Rotational constants (GHz): 0.365, 0.202, 0.157